# Vibrations (computed, gas phase, harmonic)

## c1ccc2c(c1)COC[C@@H]2NCc1cnc2ccccc2n1, C18H17N3O

Vibrational wavenumbers, cm⁻¹: 32, 42, 68, 76, 101, 134, 159, 190, 198, 264, 271, 308, 328, 347, 390, 408, 418, 436, 444, 472, 485, 499, 532, 538, 551, 571, 617, 635, 670, 699, 726, 733, 753, 773, 783, 791, 807, 814, 862, 873, 884, 890, 918, 941, 955, 964, 979, 996, 997, 1001, 1011, 1023, 1031, 1052, 1059, 1082, 1130, 1139, 1144, 1152, 1174, 1183, 1211, 1222, 1234, 1236, 1254, 1265, 1281, 1297, 1309, 1316, 1339, 1354, 1363, 1376, 1383, 1397, 1403, 1415, 1444, 1479, 1486, 1493, 1503, 1504, 1524, 1529, 1534, 1605, 1617, 1631, 1654, 1659, 2974, 3000, 3036, 3055, 3095, 3114, 3119, 3160, 3166, 3171, 3184, 3189, 3194, 3204, 3204, 3210, 3513
Zero-point energy: 8.704 eV
Entropy at 298.15 K (vibrations below 60 cm^-1 counted as 60): 538.7 J/(mol K)
Rotational constants (GHz): 0.527, 0.279, 0.256

## CN(C)C1NCCCN1, C6H15N3

Vibrational wavenumbers, cm⁻¹: 97, 126, 196, 244, 260, 266, 300, 341, 395, 431, 474, 504, 580, 603, 820, 836, 869, 888, 909, 957, 994, 1014, 1072, 1087, 1108, 1123, 1126, 1157, 1167, 1194, 1216, 1251, 1270, 1311, 1333, 1353, 1374, 1384, 1399, 1413, 1435, 1460, 1477, 1480, 1491, 1492, 1505, 1508, 1514, 1516, 1533, 2937, 2948, 2961, 2991, 3030, 3036, 3079, 3083, 3086, 3087, 3095, 3120, 3142, 3491, 3520
Zero-point energy: 6.042 eV
Entropy at 298.15 K (vibrations below 60 cm^-1 counted as 60): 384.3 J/(mol K)
Rotational constants (GHz): 3.109, 1.127, 1.005